Conformers of N[C@@H]1C[C@@H](Br)[C@]1(Cl)NC(=O)[C@H]1CNC[C@@H]1/C=N\O (computed, isolated molecules, atoms numbered as in the SMILES, hydrogens last, ±0.1 kcal/mol):

conformer  shape                                                                                                                                                               ΔE (kcal/mol)
1          H19-N1-C2-C3 -64°; C4-C6-N8-C9 -150°; C6-N8-C9-O10 8°; N8-C9-C11-C12 -166°; C14-C15-C16-N17 154°; hydrogen bond N1-H···O10 2.25 Å; hydrogen bond N8-H···O18 1.92 Å  0.00
2          H19-N1-C2-C3 49°; C4-C6-N8-C9 -156°; C6-N8-C9-O10 13°; N8-C9-C11-C12 -158°; C14-C15-C16-N17 146°; hydrogen bond N8-H···O18 1.91 Å                                   1.34
3          H19-N1-C2-C3 -113°; C4-C6-N8-C9 68°; C6-N8-C9-O10 -16°; N8-C9-C11-C12 162°; C14-C15-C16-N17 173°; hydrogen bond N8-H···O18 2.02 Å                                   1.70
4          H19-N1-C2-C3 -69°; C4-C6-N8-C9 -152°; C6-N8-C9-O10 3°; N8-C9-C11-C12 103°; C14-C15-C16-N17 177°                                                                     1.72
5          H19-N1-C2-C3 -149°; C4-C6-N8-C9 68°; C6-N8-C9-O10 -10°; N8-C9-C11-C12 112°; C14-C15-C16-N17 177°                                                                    2.93